Bonds broken and formed, computed (isolated molecules, 298.15 K, bond dissociation enthalpies in kJ/mol, ±2 kJ/mol)

O=C(O)CC(=O)CBr + ammonia (N) -> hydroxylamine (NO) + O=CCC(=O)CBr; broken O-C in O=C(O)CC(=O)CBr 458, N-H in ammonia (N) 449; formed O-N in hydroxylamine (NO) 266, C-H in O=CCC(=O)CBr 375; ΔH 907 - 641 = 266 kJ/mol